# Calculated electron affinities of radicals (gas phase, 298.15 K, ±1.9 kJ/mol)

| radical | anion | electron affinity (kJ/mol) |
| --- | --- | --- |
| [C]#Cc1ccc(S)o1 | [C-]#Cc1ccc(S)o1 | 303 |
| C#Cc1ccc([S])o1 | C#Cc1ccc([S-])o1 | 233 |
| CC1C[C](S(C)(=O)=O)S1 | CC1C[C-](S(C)(=O)=O)S1 | 172 |
| [CH2]S(=O)(=O)C1CC(C)S1 | [CH2-]S(=O)(=O)C1CC(C)S1 | 233 |
| [O]C(=O)CC=NCCl | O=C([O-])CC=NCCl | 378 |
| CC(=O)C=C(C)[O] | CC(=O)C=C(C)[O-] | 268 |
| COC([O])CCO | COC([O-])CCO | 282 |